**Tautomeric equilibria, computed (isolated molecules, 298.15 K, ±1.5 kJ/mol)**

tautomer A,tautomer B,ΔH (A to B) (kJ/mol),ΔG (A to B) (kJ/mol)
N=C(CBr)C(F)F,NC(=CBr)C(F)F,1,2
N=C(CBr)C(F)F,NC(CBr)=C(F)F,32,32
N=C(CC=O)C(F)F,NC(CC=O)=C(F)F,32,32
N=C(CC=O)C(F)F,N=C(C=CO)C(F)F,-14,-11
N=C(CC=O)C(F)F,NC(C=CO)=C(F)F,44,47
N=C(CC=O)C(F)F,NC(=CC=O)C(F)F,-12,-12